## Computed conformers of O=C(O)CC(=O)[C@H](O)c1cccs1 (isolated molecules, atoms numbered as in the SMILES, hydrogens last, machine-learned potential, ±0.004 eV)

conformer	shape	energy above the lowest (eV)
1	O1-C2-O3-H14 1°; O1-C2-C4-C5 3°; C2-C4-C5-O6 -127°; C4-C5-C7-O8 167°; C5-C7-O8-H18 13°; hydrogen bond O8-H···O6 2.00 Å	0.000
2	O1-C2-O3-H14 0°; O1-C2-C4-C5 0°; C2-C4-C5-O6 -124°; C4-C5-C7-O8 172°; C5-C7-O8-H18 9°; hydrogen bond O8-H···O6 1.98 Å	0.035
3	O1-C2-O3-H14 1°; O1-C2-C4-C5 34°; C2-C4-C5-O6 94°; C4-C5-C7-O8 28°; C5-C7-O8-H18 49°; hydrogen bond O8-H···O1 1.96 Å	0.060
4	O1-C2-O3-H14 -175°; O1-C2-C4-C5 151°; C2-C4-C5-O6 36°; C4-C5-C7-O8 -170°; C5-C7-O8-H18 -9°; hydrogen bond O3-H···O6 1.82 Å; hydrogen bond O8-H···O6 2.02 Å	0.111